## Calculated heats of reaction (gas phase, 298.15 K, from a machine-learned potential, ±0.7 kcal/mol)

| reaction | type | reaction enthalpy (kcal/mol) |
| --- | --- | --- |
| COOCC(=O)CNC(C)=O + ClCl -> COOCC(=O)C(Cl)NC(C)=O + Cl | chlorination of a saturated carbon | -27.3 |
| COOCC(=O)CNC(C)=O + [H][H] -> COOCC(O)CNC(C)=O | hydrogenation of the C=O bond | -16.5 |
| COOCC(=O)CNC(C)=O + CN -> CN=C(CNC(C)=O)COOC + O | imine formation with methylamine | -1.0 |
| COOCC(=O)CNC(C)=O + O -> COOCC(O)(O)CNC(C)=O | hydration of the carbonyl group | -8.5 |
| CS(=O)(=O)COC(=O)CC#N + O -> CS(=O)(=O)CO + N#CCC(=O)O | hydrolysis of the C(=O)-O bond | -0.2 |
| CS(=O)(=O)COC(=O)CC#N + C -> CCC#N + CS(=O)(=O)COC=O | exchange of groups with methane | 5.3 |
| CS(=O)(=O)COC(=O)CC#N + ClCl -> N#CCC(=O)OCS(=O)(=O)CCl + Cl | chlorination of a saturated carbon | -22.2 |
| CS(=O)(=O)COC(=O)CC#N + ClCl -> CS(=O)(=O)C(Cl)OC(=O)CC#N + Cl | chlorination of a saturated carbon | -25.0 |
| Clc1ccc(C2CCC2)cc1 + ClCl -> Clc1ccc(C2CCC2)c(Cl)c1 + Cl | chlorination of the aromatic ring | -29.2 |
| Clc1ccc(C2CCC2)cc1 + ClCl -> Clc1ccc(C2CCC2)cc1Cl + Cl | chlorination of the aromatic ring | -27.5 |
| Clc1ccc(C2CCC2)cc1 + [H][H] -> CCC(C)c1ccc(Cl)cc1 | opening of the four-membered ring with hydrogen | -35.4 |
| Clc1ccc(C2CCC2)cc1 + O[N+](=O)[O-] -> O=[N+]([O-])c1cc(C2CCC2)ccc1Cl + O | nitration of the aromatic ring with nitric acid | -23.9 |
| COc1cc(F)[nH]n1 + ClCl -> COc1n[nH]c(F)c1Cl + Cl | chlorination of the aromatic ring | -23.1 |
| COc1cc(F)[nH]n1 + ClCl -> Fc1cc(OCCl)n[nH]1 + Cl | chlorination of a saturated carbon | -29.1 |
| COc1cc(F)[nH]n1 + O[N+](=O)[O-] -> COc1n[nH]c(F)c1[N+](=O)[O-] + O | nitration of the aromatic ring with nitric acid | -22.1 |